Calculated conformers (isolated molecules, atoms numbered as in the SMILES, hydrogens last, ±0.4 kJ/mol)

**CC(=O)O[C@H]1C[C@H]1/C=C/c1ccncc1**

conformer	shape	energy above the lowest (kJ/mol)
1	C1-C2-O4-C5 177°; C2-O4-C5-C6 -159°; C6-C7-C8-C9 -151°; C8-C9-C10-C11 172°	0.00
2	C1-C2-O4-C5 178°; C2-O4-C5-C6 -159°; C6-C7-C8-C9 -153°; C8-C9-C10-C11 -14°	0.15
3	C1-C2-O4-C5 175°; C2-O4-C5-C6 -144°; C6-C7-C8-C9 -6°; C8-C9-C10-C11 -23°	0.77
4	C1-C2-O4-C5 -178°; C2-O4-C5-C6 88°; C6-C7-C8-C9 -24°; C8-C9-C10-C11 -12°	8.57

**CC(=O)O[C@H]1C[C@@H]1/C=C\c1ccncc1**

conformer	shape	energy above the lowest (kJ/mol)
1	C1-C2-O4-C5 179°; C2-O4-C5-C6 -155°; C6-C7-C8-C9 159°; C8-C9-C10-C11 44°	0.00
2	C1-C2-O4-C5 -178°; C2-O4-C5-C6 -153°; C6-C7-C8-C9 158°; C8-C9-C10-C11 43°	0.00
3	C1-C2-O4-C5 179°; C2-O4-C5-C6 93°; C6-C7-C8-C9 160°; C8-C9-C10-C11 -145°	5.67
4	C1-C2-O4-C5 -177°; C2-O4-C5-C6 96°; C6-C7-C8-C9 166°; C8-C9-C10-C11 -145°	5.71
5	C1-C2-O4-C5 180°; C2-O4-C5-C6 -154°; C6-C7-C8-C9 45°; C8-C9-C10-C11 -147°	7.82

**CC(=O)O/C=C/[C@H]1C[C@H]1C(=O)O**

conformer	shape	energy above the lowest (kJ/mol)
1	C1-C2-O4-C5 -179°; C2-O4-C5-C6 -179°; C5-C6-C7-C8 149°; C8-C9-C10-O11 20°; C9-C10-O12-H22 -179°	0.00
2	C1-C2-O4-C5 178°; C2-O4-C5-C6 176°; C5-C6-C7-C8 148°; C8-C9-C10-O11 19°; C9-C10-O12-H22 -179°	0.10
3	C1-C2-O4-C5 -177°; C2-O4-C5-C6 -174°; C5-C6-C7-C8 22°; C8-C9-C10-O11 12°; C9-C10-O12-H22 -180°	7.04
4	C1-C2-O4-C5 180°; C2-O4-C5-C6 -173°; C5-C6-C7-C8 -119°; C8-C9-C10-O11 9°; C9-C10-O12-H22 -178°	11.18
5	C1-C2-O4-C5 -179°; C2-O4-C5-C6 -168°; C5-C6-C7-C8 -117°; C8-C9-C10-O11 6°; C9-C10-O12-H22 -178°	11.23

**CC(=O)O/C=C/[C@H]1C[C@@H]1C(=O)O**

conformer	shape	energy above the lowest (kJ/mol)
1	C1-C2-O4-C5 179°; C2-O4-C5-C6 178°; C5-C6-C7-C8 150°; C8-C9-C10-O11 -30°; C9-C10-O12-H22 179°	0.00
2	C1-C2-O4-C5 179°; C2-O4-C5-C6 177°; C5-C6-C7-C8 25°; C8-C9-C10-O11 -33°; C9-C10-O12-H22 180°	1.66
3	C1-C2-O4-C5 -179°; C2-O4-C5-C6 -178°; C5-C6-C7-C8 -97°; C8-C9-C10-O11 -32°; C9-C10-O12-H22 180°	3.49
4	C1-C2-O4-C5 179°; C2-O4-C5-C6 -30°; C5-C6-C7-C8 -101°; C8-C9-C10-O11 -32°; C9-C10-O12-H22 -180°	17.87